Torsional energies (computed, isolated molecules, the rest relaxed at each angle, atoms numbered as in the SMILES, hydrogens last, from a machine-learned potential, ±0.004 eV)

**NCc1ccco1**

{"n1_c2_c3_c4_angle_degrees": -165, "energy_ev": 0.080}
{"n1_c2_c3_c4_angle_degrees": -150, "energy_ev": 0.043}
{"n1_c2_c3_c4_angle_degrees": -135, "energy_ev": 0.015}
{"n1_c2_c3_c4_angle_degrees": -120, "energy_ev": 0.000}
{"n1_c2_c3_c4_angle_degrees": -105, "energy_ev": 0.001}
{"n1_c2_c3_c4_angle_degrees": -90, "energy_ev": 0.019}
{"n1_c2_c3_c4_angle_degrees": -75, "energy_ev": 0.050}
{"n1_c2_c3_c4_angle_degrees": -60, "energy_ev": 0.077}
{"n1_c2_c3_c4_angle_degrees": -45, "energy_ev": 0.075}
{"n1_c2_c3_c4_angle_degrees": -30, "energy_ev": 0.053}
{"n1_c2_c3_c4_angle_degrees": -15, "energy_ev": 0.033}
{"n1_c2_c3_c4_angle_degrees": 0, "energy_ev": 0.026}
{"n1_c2_c3_c4_angle_degrees": 15, "energy_ev": 0.033}
{"n1_c2_c3_c4_angle_degrees": 30, "energy_ev": 0.053}
{"n1_c2_c3_c4_angle_degrees": 45, "energy_ev": 0.075}
{"n1_c2_c3_c4_angle_degrees": 60, "energy_ev": 0.077}
{"n1_c2_c3_c4_angle_degrees": 75, "energy_ev": 0.050}
{"n1_c2_c3_c4_angle_degrees": 90, "energy_ev": 0.019}
{"n1_c2_c3_c4_angle_degrees": 105, "energy_ev": 0.001}
{"n1_c2_c3_c4_angle_degrees": 120, "energy_ev": 0.000}
{"n1_c2_c3_c4_angle_degrees": 135, "energy_ev": 0.015}
{"n1_c2_c3_c4_angle_degrees": 150, "energy_ev": 0.043}
{"n1_c2_c3_c4_angle_degrees": 165, "energy_ev": 0.080}
{"n1_c2_c3_c4_angle_degrees": 180, "energy_ev": 0.102}

**C#CCC(=C)C1CC1**

{"c2_c3_c4_c5_angle_degrees": -165, "energy_ev": 0.102}
{"c2_c3_c4_c5_angle_degrees": -150, "energy_ev": 0.059}
{"c2_c3_c4_c5_angle_degrees": -135, "energy_ev": 0.025}
{"c2_c3_c4_c5_angle_degrees": -120, "energy_ev": 0.014}
{"c2_c3_c4_c5_angle_degrees": -105, "energy_ev": 0.029}
{"c2_c3_c4_c5_angle_degrees": -90, "energy_ev": 0.064}
{"c2_c3_c4_c5_angle_degrees": -75, "energy_ev": 0.099}
{"c2_c3_c4_c5_angle_degrees": -60, "energy_ev": 0.116}
{"c2_c3_c4_c5_angle_degrees": -45, "energy_ev": 0.092}
{"c2_c3_c4_c5_angle_degrees": -30, "energy_ev": 0.047}
{"c2_c3_c4_c5_angle_degrees": -15, "energy_ev": 0.012}
{"c2_c3_c4_c5_angle_degrees": 0, "energy_ev": 0.000}
{"c2_c3_c4_c5_angle_degrees": 15, "energy_ev": 0.012}
{"c2_c3_c4_c5_angle_degrees": 30, "energy_ev": 0.047}
{"c2_c3_c4_c5_angle_degrees": 45, "energy_ev": 0.092}
{"c2_c3_c4_c5_angle_degrees": 60, "energy_ev": 0.116}
{"c2_c3_c4_c5_angle_degrees": 75, "energy_ev": 0.099}
{"c2_c3_c4_c5_angle_degrees": 90, "energy_ev": 0.064}
{"c2_c3_c4_c5_angle_degrees": 105, "energy_ev": 0.029}
{"c2_c3_c4_c5_angle_degrees": 120, "energy_ev": 0.014}
{"c2_c3_c4_c5_angle_degrees": 135, "energy_ev": 0.025}
{"c2_c3_c4_c5_angle_degrees": 150, "energy_ev": 0.059}
{"c2_c3_c4_c5_angle_degrees": 165, "energy_ev": 0.102}
{"c2_c3_c4_c5_angle_degrees": 180, "energy_ev": 0.127}

**c1coc(C2=NOCC2)c1**

{"o3_c4_c5_n6_angle_degrees": -165, "energy_ev": 0.008}
{"o3_c4_c5_n6_angle_degrees": -150, "energy_ev": 0.035}
{"o3_c4_c5_n6_angle_degrees": -135, "energy_ev": 0.080}
{"o3_c4_c5_n6_angle_degrees": -120, "energy_ev": 0.138}
{"o3_c4_c5_n6_angle_degrees": -105, "energy_ev": 0.196}
{"o3_c4_c5_n6_angle_degrees": -90, "energy_ev": 0.234}
{"o3_c4_c5_n6_angle_degrees": -75, "energy_ev": 0.238}
{"o3_c4_c5_n6_angle_degrees": -60, "energy_ev": 0.205}
{"o3_c4_c5_n6_angle_degrees": -45, "energy_ev": 0.148}
{"o3_c4_c5_n6_angle_degrees": -30, "energy_ev": 0.088}
{"o3_c4_c5_n6_angle_degrees": -15, "energy_ev": 0.046}
{"o3_c4_c5_n6_angle_degrees": 0, "energy_ev": 0.031}
{"o3_c4_c5_n6_angle_degrees": 15, "energy_ev": 0.046}
{"o3_c4_c5_n6_angle_degrees": 30, "energy_ev": 0.088}
{"o3_c4_c5_n6_angle_degrees": 45, "energy_ev": 0.148}
{"o3_c4_c5_n6_angle_degrees": 60, "energy_ev": 0.205}
{"o3_c4_c5_n6_angle_degrees": 75, "energy_ev": 0.238}
{"o3_c4_c5_n6_angle_degrees": 90, "energy_ev": 0.234}
{"o3_c4_c5_n6_angle_degrees": 105, "energy_ev": 0.196}
{"o3_c4_c5_n6_angle_degrees": 120, "energy_ev": 0.138}
{"o3_c4_c5_n6_angle_degrees": 135, "energy_ev": 0.080}
{"o3_c4_c5_n6_angle_degrees": 150, "energy_ev": 0.035}
{"o3_c4_c5_n6_angle_degrees": 165, "energy_ev": 0.008}
{"o3_c4_c5_n6_angle_degrees": 180, "energy_ev": 0.000}

**c1cc([C@@H]2O[C@@H]2C2CCC2)ccn1**

{"c2_c3_c4_o5_angle_degrees": -165, "energy_ev": 0.015}
{"c2_c3_c4_o5_angle_degrees": -150, "energy_ev": 0.066}
{"c2_c3_c4_o5_angle_degrees": -135, "energy_ev": 0.154}
{"c2_c3_c4_o5_angle_degrees": -120, "energy_ev": 0.208}
{"c2_c3_c4_o5_angle_degrees": -105, "energy_ev": 0.217}
{"c2_c3_c4_o5_angle_degrees": -90, "energy_ev": 0.185}
{"c2_c3_c4_o5_angle_degrees": -75, "energy_ev": 0.140}
{"c2_c3_c4_o5_angle_degrees": -60, "energy_ev": 0.100}
{"c2_c3_c4_o5_angle_degrees": -45, "energy_ev": 0.064}
{"c2_c3_c4_o5_angle_degrees": -30, "energy_ev": 0.033}
{"c2_c3_c4_o5_angle_degrees": -15, "energy_ev": 0.010}
{"c2_c3_c4_o5_angle_degrees": 0, "energy_ev": 0.000}
{"c2_c3_c4_o5_angle_degrees": 15, "energy_ev": 0.017}
{"c2_c3_c4_o5_angle_degrees": 30, "energy_ev": 0.078}
{"c2_c3_c4_o5_angle_degrees": 45, "energy_ev": 0.162}
{"c2_c3_c4_o5_angle_degrees": 60, "energy_ev": 0.209}
{"c2_c3_c4_o5_angle_degrees": 75, "energy_ev": 0.218}
{"c2_c3_c4_o5_angle_degrees": 90, "energy_ev": 0.191}
{"c2_c3_c4_o5_angle_degrees": 105, "energy_ev": 0.148}
{"c2_c3_c4_o5_angle_degrees": 120, "energy_ev": 0.106}
{"c2_c3_c4_o5_angle_degrees": 135, "energy_ev": 0.067}
{"c2_c3_c4_o5_angle_degrees": 150, "energy_ev": 0.034}
{"c2_c3_c4_o5_angle_degrees": 165, "energy_ev": 0.010}
{"c2_c3_c4_o5_angle_degrees": 180, "energy_ev": 0.001}